Calculated conformers of COC(=O)C(CC=O)(OC)OC (gas phase, atoms numbered as in the SMILES, hydrogens last, from a machine-learned potential, ±0.1 kcal/mol):

conformer,shape,relative energy (kcal/mol)
1,C1-O2-C3-O4 -1°; O2-C3-C5-C6 -73°; C3-C5-C6-C7 -54°; C5-C6-C7-O8 125°; C3-C5-O9-C10 -65°,0.00
2,C1-O2-C3-O4 -4°; O2-C3-C5-C6 -140°; C3-C5-C6-C7 60°; C5-C6-C7-O8 -14°; C3-C5-O9-C10 -177°,0.30
3,C1-O2-C3-O4 -2°; O2-C3-C5-C6 65°; C3-C5-C6-C7 62°; C5-C6-C7-O8 145°; C3-C5-O9-C10 67°,0.66
4,C1-O2-C3-O4 -1°; O2-C3-C5-C6 73°; C3-C5-C6-C7 159°; C5-C6-C7-O8 124°; C3-C5-O9-C10 174°,0.79
5,C1-O2-C3-O4 -1°; O2-C3-C5-C6 156°; C3-C5-C6-C7 -174°; C5-C6-C7-O8 121°; C3-C5-O9-C10 68°,0.94